A distorted molecule: computed positions (Å) and forces (meV/Å, ±9); atoms in the order of the SMILES, hydrogens last

# O=CCC(=O)F

Energy above the relaxed shape: 129 meV

atom x y z Fx Fy Fz
O1 -0.329 -1.920 -1.308 -726 -1034 -1851
C2 0.040 -1.261 -0.406 987 676 2708
C3 0.079 0.251 -0.419 1726 34 -1167
C4 -0.167 0.873 0.893 -861 1098 271
O5 -0.343 0.369 1.947 252 159 -184
F6 -0.270 2.247 0.740 216 -1005 237
H7 0.404 -1.733 0.553 -192 323 -581
H8 -0.556 0.628 -1.210 -304 197 116
H9 1.125 0.573 -0.745 -1098 -449 450